# Calculated conformers (isolated molecules, atoms numbered as in the SMILES, hydrogens last, ±0.4 kJ/mol)

## C1CC[C@H]2CC[C@@H]2C1

{"conformer": "1", "shape": "C5 on C4 equatorial; C6 on C7 equatorial", "relative_energy_kj_per_mol": 0.00}
{"conformer": "2", "shape": "differs in other angles", "relative_energy_kj_per_mol": 17.76}

## C1CC[C@H]2CC[C@H]2CNC1

{"conformer": "1", "shape": "differs in other angles", "relative_energy_kj_per_mol": 0.00}
{"conformer": "2", "shape": "differs in other angles", "relative_energy_kj_per_mol": 7.43}
{"conformer": "3", "shape": "differs in other angles", "relative_energy_kj_per_mol": 17.22}
{"conformer": "4", "shape": "differs in other angles", "relative_energy_kj_per_mol": 27.01}

## C1CC[C@H]2CC[C@@H]2CNC1

{"conformer": "1", "shape": "differs in other angles", "relative_energy_kj_per_mol": 0.00}
{"conformer": "2", "shape": "differs in other angles", "relative_energy_kj_per_mol": 4.84}
{"conformer": "3", "shape": "differs in other angles", "relative_energy_kj_per_mol": 12.46}

## C1CC[C@H]2CC[C@H]3CCC[C@]23COC1

{"conformer": "1", "shape": "differs in other angles", "relative_energy_kj_per_mol": 0.00}
{"conformer": "2", "shape": "differs in other angles", "relative_energy_kj_per_mol": 3.48}
{"conformer": "3", "shape": "differs in other angles", "relative_energy_kj_per_mol": 6.19}
{"conformer": "4", "shape": "differs in other angles", "relative_energy_kj_per_mol": 14.11}
{"conformer": "5", "shape": "differs in other angles", "relative_energy_kj_per_mol": 14.30}

## C1CC[C@H]2CC[C@H]3CCC[C@@]23COC1

{"conformer": "1", "shape": "differs in other angles", "relative_energy_kj_per_mol": 0.00}
{"conformer": "2", "shape": "differs in other angles", "relative_energy_kj_per_mol": 6.90}
{"conformer": "3", "shape": "differs in other angles", "relative_energy_kj_per_mol": 13.19}
{"conformer": "4", "shape": "differs in other angles", "relative_energy_kj_per_mol": 15.35}
{"conformer": "5", "shape": "differs in other angles", "relative_energy_kj_per_mol": 19.79}

## C1CC[C@H]2CC[C@@H]3CCC[C@@]23COC1

{"conformer": "1", "shape": "differs in other angles", "relative_energy_kj_per_mol": 0.00}
{"conformer": "2", "shape": "differs in other angles", "relative_energy_kj_per_mol": 6.43}
{"conformer": "3", "shape": "differs in other angles", "relative_energy_kj_per_mol": 9.23}